## Calculated conformers of C=CC/C=C/N(C)CS(C)(=O)=O (gas phase, atoms numbered as in the SMILES, hydrogens last, machine-learned potential, ±0.4 kJ/mol)

| conformer | shape | ΔE (kJ/mol) |
| --- | --- | --- |
| 1 | C1-C2-C3-C4 5°; C2-C3-C4-C5 -115°; C4-C5-N6-C7 -2°; C5-N6-C8-S9 82°; N6-C8-S9-C10 -65° | 0.00 |
| 2 | C1-C2-C3-C4 -118°; C2-C3-C4-C5 -114°; C4-C5-N6-C7 1°; C5-N6-C8-S9 -85°; N6-C8-S9-C10 61° | 1.04 |
| 3 | C1-C2-C3-C4 113°; C2-C3-C4-C5 -9°; C4-C5-N6-C7 3°; C5-N6-C8-S9 -83°; N6-C8-S9-C10 61° | 1.44 |
| 4 | C1-C2-C3-C4 9°; C2-C3-C4-C5 -111°; C4-C5-N6-C7 1°; C5-N6-C8-S9 -85°; N6-C8-S9-C10 61° | 1.55 |
| 5 | C1-C2-C3-C4 -116°; C2-C3-C4-C5 21°; C4-C5-N6-C7 2°; C5-N6-C8-S9 -84°; N6-C8-S9-C10 61° | 1.68 |